Distorted molecules: calculated positions (nm) and forces (kJ/mol/nm, ±9); atoms in the order of the SMILES, hydrogens last

C[S@](=O)c1cc(C(=O)O)on1:

Energy above the relaxed shape: 51.8 kJ/mol

| atom | x (nm) | y (nm) | z (nm) | Fx (kJ/mol/nm) | Fy (kJ/mol/nm) | Fz (kJ/mol/nm) |
| --- | --- | --- | --- | --- | --- | --- |
| C1 | -0.0106 | 0.2815 | -0.1328 | 753 | 2460 | -2252 |
| S2 | 0.1218 | 0.1611 | -0.1470 | 57 | 135 | -134 |
| O3 | 0.1033 | 0.0872 | -0.2735 | 2 | -18 | 30 |
| C4 | 0.0588 | 0.0521 | -0.0196 | -48 | -12 | -14 |
| C5 | 0.0339 | -0.0862 | -0.0365 | -2 | 19 | 7 |
| C6 | -0.0053 | -0.1240 | 0.0878 | 2 | 9 | 7 |
| C7 | -0.0460 | -0.2568 | 0.1377 | -1 | -26 | -15 |
| O8 | -0.0510 | -0.3538 | 0.0669 | 3 | 24 | 15 |
| O9 | -0.0756 | -0.2556 | 0.2681 | -12 | -28 | 2 |
| O10 | -0.0041 | -0.0195 | 0.1727 | 5 | -8 | -7 |
| N11 | 0.0371 | 0.0927 | 0.1030 | -3 | 12 | 16 |
| H12 | -0.0118 | 0.3194 | -0.0309 | 40 | 151 | -55 |
| H13 | -0.1044 | 0.2325 | -0.1581 | 10 | 124 | -128 |
| H14 | 0.0163 | 0.3766 | -0.2177 | -814 | -2861 | 2542 |
| H15 | 0.0430 | -0.1453 | -0.1256 | 2 | -9 | -12 |
| H16 | -0.1007 | -0.3461 | 0.2912 | 5 | 28 | -3 |

CSC[C@H](Cl)Oc1ccccc1:

Energy above the relaxed shape: 123.4 kJ/mol

| atom | x (nm) | y (nm) | z (nm) | Fx (kJ/mol/nm) | Fy (kJ/mol/nm) | Fz (kJ/mol/nm) |
| --- | --- | --- | --- | --- | --- | --- |
| C1 | -0.1456 | -0.0593 | -0.2899 | -3821 | -509 | 3167 |
| S2 | 0.0208 | -0.0604 | -0.3290 | 2251 | 13 | -1123 |
| C3 | 0.1016 | -0.1724 | -0.2101 | 518 | 744 | -1016 |
| C4 | 0.1265 | -0.1075 | -0.0809 | 60 | 2947 | 2462 |
| Cl5 | 0.2274 | -0.2116 | 0.0279 | 7 | -25 | -355 |
| O6 | 0.0038 | -0.0783 | -0.0105 | 716 | -1956 | -2560 |
| C7 | 0.0012 | 0.0134 | 0.0857 | -2264 | 62 | -30 |
| C8 | 0.1088 | 0.0732 | 0.1377 | 2767 | 2034 | 2792 |
| C9 | 0.0894 | 0.1634 | 0.2515 | 1810 | -302 | -2214 |
| C10 | -0.0388 | 0.1932 | 0.2905 | 2145 | 1123 | 1667 |
| C11 | -0.1460 | 0.1334 | 0.2376 | -1387 | -1941 | -2521 |
| C12 | -0.1303 | 0.0441 | 0.1288 | 379 | 544 | 1440 |
| H13 | -0.1936 | -0.1659 | -0.2711 | 1020 | 1866 | -689 |
| H14 | -0.1597 | -0.0074 | -0.1821 | -18 | -821 | -2496 |
| H15 | -0.2086 | -0.0061 | -0.3697 | 1158 | -686 | 1141 |
| H16 | 0.0399 | -0.2566 | -0.1963 | -523 | -1230 | 65 |
| H17 | 0.2012 | -0.1990 | -0.2533 | -952 | 74 | 189 |
| H18 | 0.1801 | -0.0060 | -0.0886 | -460 | -1661 | -196 |
| H19 | 0.2151 | 0.0521 | 0.1083 | -1356 | 114 | 220 |
| H20 | 0.1816 | 0.2177 | 0.2893 | -1418 | -810 | -243 |
| H21 | -0.0524 | 0.2618 | 0.3709 | -62 | 402 | 437 |
| H22 | -0.2419 | 0.1574 | 0.2771 | -633 | -32 | -8 |
| H23 | -0.2145 | -0.0097 | 0.0877 | 63 | 48 | -129 |

CC#CC/N=C/P(C)C:

Energy above the relaxed shape: 155.4 kJ/mol

| atom | x (nm) | y (nm) | z (nm) | Fx (kJ/mol/nm) | Fy (kJ/mol/nm) | Fz (kJ/mol/nm) |
| --- | --- | --- | --- | --- | --- | --- |
| C1 | -0.2180 | -0.3381 | 0.1445 | -1039 | -235 | -1084 |
| C2 | -0.2028 | -0.1938 | 0.1060 | -854 | -13656 | 3528 |
| C3 | -0.1990 | -0.0860 | 0.0803 | 585 | 13118 | -3882 |
| C4 | -0.1923 | 0.0555 | 0.0346 | 573 | 1125 | 2500 |
| N5 | -0.0769 | 0.0858 | -0.0476 | -2967 | -3532 | -2079 |
| C6 | 0.0074 | 0.1645 | -0.0124 | 2511 | 2874 | 3318 |
| P7 | 0.1561 | 0.2125 | -0.1045 | 495 | 69 | -615 |
| C8 | 0.1711 | 0.0755 | -0.2255 | -6074 | -1538 | 2639 |
| C9 | 0.2856 | 0.1602 | 0.0144 | 577 | 3317 | 49 |
| H10 | -0.1533 | -0.4060 | 0.0852 | -138 | 627 | 427 |
| H11 | -0.3229 | -0.3780 | 0.1259 | 1060 | 839 | -10 |
| H12 | -0.2037 | -0.3564 | 0.2498 | 409 | 180 | 276 |
| H13 | -0.1893 | 0.1247 | 0.1306 | -54 | -1131 | -1411 |
| H14 | -0.2792 | 0.0883 | -0.0196 | -467 | -304 | -236 |
| H15 | -0.0055 | 0.2128 | 0.0930 | 446 | -230 | -1251 |
| H16 | 0.1582 | -0.0248 | -0.1726 | 378 | 1175 | -580 |
| H17 | 0.0812 | 0.0789 | -0.2947 | 914 | 118 | 748 |
| H18 | 0.2504 | 0.0764 | -0.2823 | 4301 | 270 | -2611 |
| H19 | 0.2770 | 0.2319 | 0.1018 | 312 | -843 | -809 |
| H20 | 0.3844 | 0.1783 | -0.0350 | -771 | -166 | 473 |
| H21 | 0.2783 | 0.0630 | 0.0479 | -197 | -2077 | 609 |